Tautomers, computed (gas phase, 298.15 K, ±1.9 kJ/mol):

tautomer A	tautomer B	ΔH (A to B) (kJ/mol)	ΔG (A to B) (kJ/mol)
O=Cc1c[nH]c([N+](=O)[O-])n1	O=CC1C=NC([N+](=O)[O-])=N1	112.2	108.0
O=Cc1c[nH]c([N+](=O)[O-])n1	O=[N+]([O-])C1=NC(=CO)C=N1	67.1	67.6
O=Cc1c[nH]c([N+](=O)[O-])n1	O=Cc1cnc([N+](=O)[O-])[nH]1	-1.4	-1.3
NC(=O)C(C(=O)O)C(=O)O	N=C(O)C(C(=O)O)C(=O)O	42.6	44.6
NC(=O)C(C(=O)O)C(=O)O	NC(O)=C(C(=O)O)C(=O)O	-10.8	-9.2
NC(=O)C(C(=O)O)C(=O)O	NC(=O)C(C(=O)O)=C(O)O	-14.7	-12.9